Reaction enthalpies from bond strengths (calculated, gas phase, 298.15 K, bond dissociation enthalpies in kcal/mol, ±0.6 kcal/mol)

CC(C)C1CCCC1C#N + chloromethane (CCl) → methane (C) + CC(C)C1CCCC1(Cl)C#N
Broken: H-C in CC(C)C1CCCC1C#N 88.5, C-Cl in chloromethane (CCl) 83.6
Formed: H-C in methane (C) 104.7, C-Cl in CC(C)C1CCCC1(Cl)C#N 69.9
ΔH = 172.1 - 174.6 = -2.5 kcal/mol

CC(C)C1CCCC1C(C)C + chlorine (ClCl) → CC(C)C1CCCC1Cl + CC(C)Cl
Broken: C-C in CC(C)C1CCCC1C(C)C 83.2, Cl-Cl in chlorine (ClCl) 57.8
Formed: C-Cl in CC(C)C1CCCC1Cl 84.0, C-Cl in CC(C)Cl 85.3
ΔH = 141.0 - 169.3 = -28.3 kcal/mol